**Electron affinities of radicals, computed (gas phase, 298.15 K, ±2 kJ/mol)**

| radical | anion | electron affinity (kJ/mol) |
| --- | --- | --- |
| [NH]C1CN(CO)CCO1 | [NH-]C1CN(CO)CCO1 | 141.4 |
| NC1CN(C[O])CCO1 | NC1CN(C[O-])CCO1 | 222.4 |